Vibrations, calculated (isolated molecules, harmonic):

CC(C)COP(=O)(O)O, C4H11O4P

Vibrational wavenumbers, cm⁻¹: 21, 44, 106, 125, 202, 221, 223, 244, 252, 300, 376, 391, 410, 424, 471, 498, 527, 842, 855, 919, 936, 944, 957, 982, 991, 1053, 1061, 1097, 1166, 1199, 1215, 1294, 1330, 1338, 1384, 1410, 1421, 1435, 1495, 1499, 1512, 1520, 1523, 3032, 3033, 3038, 3045, 3096, 3104, 3110, 3120, 3131, 3856, 3861
Zero-point energy: 4.441 eV
Entropy at 298.15 K (vibrations below 60 cm^-1 counted as 60): 437.2 J/(mol K)
Rotational constants (GHz): 2.874, 0.713, 0.668

COP(=O)(O)O, CH5O4P

Vibrational wavenumbers, cm⁻¹: 74, 113, 198, 205, 250, 369, 394, 443, 473, 525, 810, 923, 961, 1053, 1061, 1111, 1193, 1222, 1330, 1486, 1511, 1518, 3058, 3142, 3175, 3857, 3862
Zero-point energy: 2.127 eV
Entropy at 298.15 K (vibrations below 60 cm^-1 counted as 60): 356.2 J/(mol K)
Rotational constants (GHz): 4.438, 2.548, 2.538

COc1ccc(COP(=O)(O)O)cc1, C8H11O5P

Vibrational wavenumbers, cm⁻¹: 30, 48, 58, 86, 125, 151, 168, 196, 231, 254, 268, 340, 344, 374, 403, 425, 445, 454, 489, 521, 527, 597, 645, 728, 772, 797, 831, 848, 866, 932, 945, 960, 988, 996, 1031, 1053, 1056, 1079, 1081, 1133, 1183, 1197, 1213, 1248, 1275, 1298, 1319, 1337, 1358, 1405, 1457, 1481, 1508, 1509, 1517, 1557, 1627, 1662, 3025, 3080, 3095, 3142, 3164, 3180, 3188, 3209, 3223, 3803, 3868
Zero-point energy: 5.233 eV
Entropy at 298.15 K (vibrations below 60 cm^-1 counted as 60): 497.8 J/(mol K)
Rotational constants (GHz): 1.494, 0.312, 0.304

N#CCCOP(=O)(O)O, C3H6NO4P

Vibrational wavenumbers, cm⁻¹: 64, 81, 106, 136, 160, 271, 294, 358, 368, 385, 443, 477, 494, 526, 586, 774, 843, 899, 939, 973, 1018, 1051, 1093, 1112, 1138, 1255, 1295, 1327, 1370, 1426, 1471, 1519, 2300, 3075, 3082, 3127, 3146, 3741, 3862
Zero-point energy: 2.888 eV
Entropy at 298.15 K (vibrations below 60 cm^-1 counted as 60): 409.7 J/(mol K)
Rotational constants (GHz): 2.424, 1.150, 0.958

Nc1ccc(COP(=O)(O)O)cc1, C7H10NO4P

Vibrational wavenumbers, cm⁻¹: 36, 50, 62, 119, 157, 182, 209, 243, 303, 312, 331, 380, 401, 407, 420, 454, 467, 494, 516, 571, 609, 651, 734, 788, 801, 836, 848, 864, 932, 946, 964, 982, 991, 1033, 1048, 1057, 1080, 1096, 1146, 1201, 1249, 1275, 1313, 1318, 1349, 1362, 1404, 1474, 1508, 1561, 1630, 1657, 1674, 3080, 3142, 3172, 3176, 3188, 3194, 3577, 3682, 3801, 3865
Zero-point energy: 4.797 eV
Entropy at 298.15 K (vibrations below 60 cm^-1 counted as 60): 472.3 J/(mol K)
Rotational constants (GHz): 1.625, 0.407, 0.390

O=CCOP(=O)(O)O, C2H5O5P

Vibrational wavenumbers, cm⁻¹: 58, 156, 172, 221, 251, 263, 333, 370, 445, 467, 516, 570, 704, 778, 808, 896, 934, 976, 1067, 1110, 1146, 1179, 1298, 1326, 1404, 1409, 1460, 1785, 2974, 3038, 3103, 3692, 3864
Zero-point energy: 2.404 eV
Entropy at 298.15 K (vibrations below 60 cm^-1 counted as 60): 378.0 J/(mol K)
Rotational constants (GHz): 3.303, 1.411, 1.268